# Computed reaction enthalpies from bond strengths (gas phase, 298.15 K, bond dissociation enthalpies in kJ/mol, ±2 kJ/mol)

O=CC(F)C=CC(=O)O + N → NC=CC(F)C=O + O=CO; broken C-C in O=CC(F)C=CC(=O)O 439.3, N-H in N 448.6; formed C-N in NC=CC(F)C=O 443.5, C-H in O=CO 411.6; ΔH 887.9 - 855.1 = 32.8 kJ/mol

O=CC(O)C=CO + Cl → O=CC(Cl)C=CO + O; broken C-O in O=CC(O)C=CO 285.8, Cl-H in Cl 431.1; formed C-Cl in O=CC(Cl)C=CO 217.2, O-H in O 496.4; ΔH 716.9 - 713.6 = 3.3 kJ/mol

O=CC=CC(Cl)C=O + C → CC=CC(Cl)C=O + C=O; broken C-C in O=CC=CC(Cl)C=O 405.0, C-H in C 438.0; formed C-C in CC=CC(Cl)C=O 431.8, C-H in C=O 368.5; ΔH 843.0 - 800.3 = 42.7 kJ/mol